Reaction enthalpies from bond strengths (computed, isolated molecules, 298.15 K, bond dissociation enthalpies in kJ/mol, from a machine-learned potential, ±2 kJ/mol)

C#CC1CC(=O)N(C=O)C1 + ClCl (chlorine) → C#CCl (chloroacetylene) + O=CN1CC(Cl)CC1=O
Broken: C-C in C#CC1CC(=O)N(C=O)C1 510, Cl-Cl in ClCl (chlorine) 242
Formed: C-Cl in C#CCl (chloroacetylene) 459, C-Cl in O=CN1CC(Cl)CC1=O 341
ΔH = 752 - 800 = -48 kJ/mol